**Conformers of OB(O)n1cnnc1O (computed, gas phase, atoms numbered as in the SMILES, hydrogens last, machine-learned potential, ±0.1 kcal/mol)**

conformer	shape	ΔE (kcal/mol)
1	H10-O1-B2-O3 180°; O1-B2-O3-H11 0°; O1-B2-N4-C5 -180°; N7-C8-O9-H13 1°	0.00
2	H10-O1-B2-O3 0°; O1-B2-O3-H11 0°; O1-B2-N4-C5 179°; N7-C8-O9-H13 -180°; hydrogen bond O9-H···O1 1.94 Å	7.11